Heats of reaction, calculated (isolated molecules, 298.15 K, ±0.7 kcal/mol)

reaction                                                                               type                                             ΔH (kcal/mol)
CC(C)(C)C1CCC(=O)C(Cc2ccccc2)C1 + ClCl ⇌ CC(C)(C)C1(Cl)CCC(=O)C(Cc2ccccc2)C1 + Cl      chlorination of a saturated carbon               -31.7
CC(C)(C)C1CCC(=O)C(Cc2ccccc2)C1 + C ⇌ CC + CC(C)C1CCC(=O)C(Cc2ccccc2)C1                exchange of groups with methane                  4.0
CN(C)C1CCC(Cc2ccccc2)CC1 + ClCl ⇌ CN(C)C1CCC(Cc2cccc(Cl)c2)CC1 + Cl                    chlorination of the aromatic ring                -29.8
CN(C)C1CCC(Cc2ccccc2)CC1 + O[N+](=O)[O-] ⇌ CN(C)C1CCC(Cc2ccc([N+](=O)[O-])cc2)CC1 + O  nitration of the aromatic ring with nitric acid  -31.2
O=C1CC([N+](=O)[O-])CCN1O + ClCl ⇌ O=C1C(Cl)C([N+](=O)[O-])CCN1O + Cl                  chlorination of a saturated carbon               -24.5
O=C1CC([N+](=O)[O-])CCN1O + ClCl ⇌ O=C1CC(Cl)([N+](=O)[O-])CCN1O + Cl                  chlorination of a saturated carbon               -25.3
[O-][N+]#COc1ccccc1 + O[N+](=O)[O-] ⇌ O=[N+]([O-])c1ccc(OC#[N+][O-])cc1 + O            nitration of the aromatic ring with nitric acid  -28.8
[O-][N+]#COc1ccccc1 + O[N+](=O)[O-] ⇌ O=[N+]([O-])c1cccc(OC#[N+][O-])c1 + O            nitration of the aromatic ring with nitric acid  -28.1
CCCNS(=O)(=O)CCl + ClCl ⇌ CCCNS(=O)(=O)C(Cl)Cl + Cl                                    chlorination of a saturated carbon               -23.3
CCCNS(=O)(=O)CCl + ClCl ⇌ CC(Cl)CNS(=O)(=O)CCl + Cl                                    chlorination of a saturated carbon               -32.2
COCC1CCC1C1CO1 + [H][H] ⇌ COCC(C)C(C)C1CO1                                             opening of the four-membered ring with hydrogen  -32.4
COCC1CCC1C1CO1 + C ⇌ CC1CCC1C1CO1 + COC                                                exchange of groups with methane                  6.3
OCN1CCC(C(F)(F)F)C1 + C ⇌ CC1CCN(CO)C1 + FC(F)F                                        exchange of groups with methane                  9.9
OCN1CCC(C(F)(F)F)C1 ⇌ O=CN1CCC(C(F)(F)F)C1 + [H][H]                                    loss of hydrogen from the alcohol                2.5
Cc1ccc(N(C)C)nn1 + ClCl ⇌ CN(C)c1ccc(CCl)nn1 + Cl                                      chlorination of a saturated carbon               -27.2
Cc1ccc(N(C)C)nn1 + ClCl ⇌ Cc1nnc(N(C)C)cc1Cl + Cl                                      chlorination of the aromatic ring                -29.8